Calculated proton affinities (isolated molecules, 298.15 K, ±0.5 kcal/mol)

NCc1cc(S)no1:

ion formed,atom,proton affinity (kcal/mol)
[NH3+]Cc1cc(S)no1,N,211.1
NCc1cc(S)[nH+]o1,N,210.9
NCc1cc([SH2+])no1,S,180.1

CCCNC(=O)CO:

ion formed,atom,proton affinity (kcal/mol)
CCCNC(=[OH+])CO,O,214.8

CSc1ccncn1:

ion formed,atom,proton affinity (kcal/mol)
CSc1cc[nH+]cn1,N,221.3
CSc1ccnc[nH+]1,N,215.5
C[SH+]c1ccncn1,S,189.6

CSCC=NCN(C)C:

ion formed,atom,proton affinity (kcal/mol)
CSCC=NC[NH+](C)C,N,230.1
CSCC=[NH+]CN(C)C,N,229.2

O=CSc1ccccc1:

ion formed,atom,proton affinity (kcal/mol)
[OH+]=CSc1ccccc1,O,199.2
O=C[SH+]c1ccccc1,S,183.6

CCCC(O)C(O)Br:

ion formed,atom,proton affinity (kcal/mol)
CCCC([OH2+])C(O)Br,O,189.7
CCCC(O)C([OH2+])Br,O,184.7

CSC(C)CCC(C)C:

ion formed,atom,proton affinity (kcal/mol)
C[SH+]C(C)CCC(C)C,S,206.7

CC(=O)NC1=NCCO1:

ion formed,atom,proton affinity (kcal/mol)
CC(=O)NC1=[NH+]CCO1,N,232.3
CC(=[OH+])NC1=NCCO1,O,219.8

CC(CO)C(C)(C)C:

ion formed,atom,proton affinity (kcal/mol)
CC(C[OH2+])C(C)(C)C,O,193.0

CSCC=O:

ion formed,atom,proton affinity (kcal/mol)
C[SH+]CC=O,S,196.3

FC=CCS:

ion formed,atom,proton affinity (kcal/mol)
FC=CC[SH2+],S,188.3